## Calculated geometry (isolated molecules, Å, at the energy minimum)

### OB(O)c1ccc(Oc2cc[nH]c2)nc1, C9H9BN2O3

Rotational constants (GHz): 1.840, 0.260, 0.238

24
C9H9BN2O3
H 0.65 -0.62 -3.50
C 1.73 -0.15 -1.67
H 5.03 0.29 -1.91
C 1.52 0.08 -0.32
C -0.66 -0.47 -1.84
O -1.95 -0.29 0.09
N -2.58 -0.17 3.56
C -2.09 0.02 1.43
H -2.85 -0.57 4.44
N 0.33 0.04 0.29
O 3.48 -0.38 -3.57
C -2.29 1.14 3.34
H 2.72 -0.65 -4.09
C -2.46 -0.88 2.39
H -1.68 2.22 1.53
H -2.32 1.86 4.15
H -2.65 -1.93 2.33
B 3.17 -0.08 -2.27
H 2.36 0.30 0.33
C -1.97 1.30 2.02
H -1.56 -0.68 -2.39
O 4.19 0.29 -1.45
C -0.72 -0.23 -0.46
C 0.58 -0.43 -2.43

### O/N=C/[C@@]12CCC[C@@H]1[C@H](/C=N/CNc1cccc(Br)c1)S[C@H](Cl)S2, C16H19BrClN3OS2

Rotational constants (GHz): 0.245, 0.081, 0.078

43
C16H19BrClN3OS2
Br -4.22 -1.48 3.70
C -0.13 2.29 1.51
S 3.03 2.06 1.17
C 0.88 0.80 -0.16
C 1.64 -0.50 -0.47
C -2.26 -2.41 0.16
Cl 5.34 0.40 1.61
N 2.28 1.86 -2.41
C 0.05 0.81 1.13
C -3.99 -0.38 1.09
H 0.21 0.94 -1.01
H -3.79 0.44 -0.88
C -0.64 -3.30 -1.47
H 0.18 -1.85 0.50
C -2.64 -1.36 -0.68
N -1.43 -3.43 -0.27
C -2.75 -2.43 1.48
S 2.93 -0.93 0.75
H -2.26 -1.30 -1.69
H 0.59 0.27 1.92
H -0.90 0.30 0.98
H -1.18 2.58 1.52
H -1.31 -3.12 -2.31
H -0.15 -4.25 -1.65
C -3.59 -1.43 1.92
H 2.76 3.57 -1.38
C 3.89 0.58 0.60
H 4.22 0.71 -0.43
N 0.38 -2.26 -1.53
C 0.66 3.09 0.47
H 0.01 3.38 -0.37
C -3.50 -0.37 -0.21
C 0.66 -1.63 -0.46
H -2.46 -3.23 2.15
H 0.26 2.48 2.51
H -1.03 -3.98 0.47
H 2.82 1.89 -4.19
H -4.65 0.39 1.45
C 1.70 2.11 -0.09
H 1.11 4.00 0.86
O 2.89 2.52 -3.48
C 2.30 2.59 -1.37
H 2.09 -0.43 -1.45

### O/N=C/[C@@]12CCC[C@@H]1[C@H](/C=N\CNc1cccc(Br)c1)S[C@H](Cl)S2, C16H19BrClN3OS2

Rotational constants (GHz): 0.260, 0.114, 0.095

43
C16H19BrClN3OS2
C 2.41 1.92 -0.68
O -2.27 2.62 -1.28
H 0.43 -2.28 1.90
N -1.76 1.37 -0.91
C -3.66 -1.57 0.30
H 0.12 -0.46 -0.66
H -1.86 3.22 -0.65
C -1.71 -0.95 -1.56
H 5.34 2.58 0.83
H 0.53 1.56 0.28
H -3.83 -0.50 0.40
Cl -5.19 -2.39 0.66
H -0.63 -3.37 -0.28
H -0.31 1.04 3.81
C -2.14 0.47 -1.73
H 3.92 2.31 2.82
H -1.47 0.01 1.07
C -0.29 -2.76 -2.35
H -0.49 1.27 2.07
C 2.13 1.90 1.71
S -3.21 -1.98 -1.40
C 3.76 2.21 -0.57
H -0.27 -0.73 -3.12
H 0.96 -2.66 -0.54
H -0.90 -3.64 -2.55
H -2.78 0.72 -2.57
C -0.09 -2.60 -0.82
C 0.19 0.93 2.85
C 4.29 2.36 0.71
N 0.61 -0.46 2.73
H -1.68 -1.65 -3.65
C -1.00 -1.48 -2.82
C -0.66 -1.22 -0.48
C 0.04 -1.26 1.92
S -2.45 -2.11 1.52
H 1.91 1.66 3.68
C -1.11 -1.00 0.97
Br 1.65 1.71 -2.40
N 1.34 1.81 2.86
H 0.66 -2.89 -2.87
H 4.37 2.32 -1.45
C 1.58 1.77 0.43
C 3.49 2.20 1.83

### O/N=C/[C@@]12CCC[C@H]1[C@@H](/C=N\CNc1cccc(Br)c1)S[C@H](Cl)S2, C16H19BrClN3OS2

Rotational constants (GHz): 0.284, 0.069, 0.064

43
C16H19BrClN3OS2
N 0.85 1.14 -2.02
H 3.27 1.55 3.32
S 2.54 1.51 1.11
H -1.86 5.64 0.69
H -3.28 1.92 1.58
H -1.86 -5.11 -2.81
H 1.63 -0.34 -3.24
H 1.16 -0.25 0.23
C 1.27 -0.25 -2.22
N 0.12 -1.10 -1.98
H 2.08 -0.54 -1.54
H -1.94 -2.70 -2.30
H 0.42 2.60 -0.71
H -3.08 0.33 2.32
C -0.94 -4.55 -2.72
C -1.67 1.82 3.05
Cl 2.35 -0.60 3.20
H -1.78 -0.18 0.39
H 2.35 -2.55 -2.42
Br 3.11 -5.30 -3.01
C 0.19 -2.45 -2.32
O -1.00 5.22 0.76
C -1.58 0.80 0.81
H 0.32 -6.26 -3.11
C -2.54 1.20 1.94
C 1.43 -4.45 -2.77
C 0.28 -5.20 -2.89
S 1.01 2.05 3.68
C 2.36 1.18 2.86
C 0.98 0.80 0.45
H -0.74 -0.66 -2.30
H -0.08 -0.01 2.10
C -0.99 -3.19 -2.44
C 0.73 1.56 -0.83
C -0.23 3.38 1.68
N -1.29 4.05 1.47
H -2.09 2.73 3.46
C 1.42 -3.09 -2.50
C -0.29 2.07 2.40
H -1.53 1.10 3.86
H -1.64 1.53 -0.01
C -0.19 0.86 1.45
H 0.74 3.74 1.33

### C=Cc1nccc(C(N)=O)n1, C7H7N3O

Rotational constants (GHz): 2.518, 0.732, 0.567

18
C7H7N3O
C -0.92 -1.93 2.76
H -2.76 -0.69 -1.48
O 1.12 2.05 -2.76
N 2.40 1.75 -0.91
H 2.46 1.31 -0.01
C -1.81 -0.43 -1.03
H 3.14 2.33 -1.26
C 0.27 0.68 -1.02
H 0.87 -0.85 2.47
C -0.09 -1.14 2.07
H -1.88 -2.21 2.35
N -1.57 -0.93 0.17
H -0.65 -2.30 3.74
C -0.91 0.40 -1.69
C 1.30 1.57 -1.66
N 0.53 0.18 0.19
C -0.40 -0.60 0.74
H -1.09 0.81 -2.67